## Reaction thermochemistry (computed, isolated molecules, 298.15 K, ±0.6 kcal/mol)

{"reaction": "CNc1coc(OC)c1 + ClCl -> CNc1cc(OC)oc1Cl + Cl", "heat_of_reaction_kcal_per_mol": -25.6, "delta_g_kcal_per_mol": -25.7}
{"reaction": "CNc1coc(OC)c1 + ClCl -> COc1cc(NCCl)co1 + Cl", "heat_of_reaction_kcal_per_mol": -32.4, "delta_g_kcal_per_mol": -31.7}
{"reaction": "CNc1coc(OC)c1 + O[N+](=O)[O-] -> CNc1coc(OC)c1[N+](=O)[O-] + O", "heat_of_reaction_kcal_per_mol": -29.5, "delta_g_kcal_per_mol": -28.4}
{"reaction": "CNc1coc(OC)c1 + ClCl -> CNc1coc(OCCl)c1 + Cl", "heat_of_reaction_kcal_per_mol": -29.2, "delta_g_kcal_per_mol": -28.6}
{"reaction": "CNc1coc(OC)c1 + O[N+](=O)[O-] -> CNc1cc(OC)oc1[N+](=O)[O-] + O", "heat_of_reaction_kcal_per_mol": -34.7, "delta_g_kcal_per_mol": -34.0}
{"reaction": "CNc1coc(OC)c1 + ClCl -> CNc1coc(OC)c1Cl + Cl", "heat_of_reaction_kcal_per_mol": -25.3, "delta_g_kcal_per_mol": -25.5}
{"reaction": "CNc1csc(Cl)c1 + ClCl -> ClCNc1csc(Cl)c1 + Cl", "heat_of_reaction_kcal_per_mol": -32.0, "delta_g_kcal_per_mol": -31.4}
{"reaction": "CNc1csc(Cl)c1 + ClCl -> CNc1cc(Cl)sc1Cl + Cl", "heat_of_reaction_kcal_per_mol": -25.0, "delta_g_kcal_per_mol": -25.0}
{"reaction": "CNc1csc(Cl)c1 + O[N+](=O)[O-] -> CNc1cc(Cl)sc1[N+](=O)[O-] + O", "heat_of_reaction_kcal_per_mol": -32.8, "delta_g_kcal_per_mol": -31.5}
{"reaction": "CNc1csc(Cl)c1 + ClCl -> CNc1csc(Cl)c1Cl + Cl", "heat_of_reaction_kcal_per_mol": -28.5, "delta_g_kcal_per_mol": -28.0}
{"reaction": "CNc1csc(Cl)c1 + O[N+](=O)[O-] -> CNc1csc(Cl)c1[N+](=O)[O-] + O", "heat_of_reaction_kcal_per_mol": -26.7, "delta_g_kcal_per_mol": -25.1}
{"reaction": "CNc1csc(NN)c1 + ClCl -> CNc1cc(NN)sc1Cl + Cl", "heat_of_reaction_kcal_per_mol": -25.1, "delta_g_kcal_per_mol": -25.2}
{"reaction": "CNc1csc(NN)c1 + ClCl -> CNc1csc(NN)c1Cl + Cl", "heat_of_reaction_kcal_per_mol": -29.9, "delta_g_kcal_per_mol": -29.6}
{"reaction": "CNc1csc(NN)c1 + O[N+](=O)[O-] -> CNc1cc(NN)sc1[N+](=O)[O-] + O", "heat_of_reaction_kcal_per_mol": -36.4, "delta_g_kcal_per_mol": -35.2}
{"reaction": "CNc1csc(NN)c1 + O[N+](=O)[O-] -> CNc1csc(NN)c1[N+](=O)[O-] + O", "heat_of_reaction_kcal_per_mol": -37.2, "delta_g_kcal_per_mol": -35.6}
{"reaction": "CNc1csc(NN)c1 + ClCl -> NNc1cc(NCCl)cs1 + Cl", "heat_of_reaction_kcal_per_mol": -32.2, "delta_g_kcal_per_mol": -31.8}
{"reaction": "CNc1cscc1C + ClCl -> CNc1csc(Cl)c1C + Cl", "heat_of_reaction_kcal_per_mol": -26.5, "delta_g_kcal_per_mol": -26.2}
{"reaction": "CNc1cscc1C + ClCl -> Cc1cscc1NCCl + Cl", "heat_of_reaction_kcal_per_mol": -28.0, "delta_g_kcal_per_mol": -27.8}
{"reaction": "CNc1cscc1C + O[N+](=O)[O-] -> CNc1csc([N+](=O)[O-])c1C + O", "heat_of_reaction_kcal_per_mol": -26.9, "delta_g_kcal_per_mol": -26.0}
{"reaction": "CNc1cscc1C + ClCl -> CNc1c(C)csc1Cl + Cl", "heat_of_reaction_kcal_per_mol": -24.1, "delta_g_kcal_per_mol": -23.9}
{"reaction": "CNc1cscc1C + O[N+](=O)[O-] -> CNc1c(C)csc1[N+](=O)[O-] + O", "heat_of_reaction_kcal_per_mol": -29.4, "delta_g_kcal_per_mol": -27.7}
{"reaction": "CNc1cscc1C + ClCl -> CNc1cscc1CCl + Cl", "heat_of_reaction_kcal_per_mol": -28.8, "delta_g_kcal_per_mol": -28.0}
{"reaction": "CNc1csnn1 + ClCl -> ClCNc1csnn1 + Cl", "heat_of_reaction_kcal_per_mol": -31.5, "delta_g_kcal_per_mol": -31.0}
{"reaction": "CNc1csnn1 + O[N+](=O)[O-] -> CNc1nnsc1[N+](=O)[O-] + O", "heat_of_reaction_kcal_per_mol": -26.1, "delta_g_kcal_per_mol": -25.2}
{"reaction": "CNc1csnn1 + ClCl -> CNc1nnsc1Cl + Cl", "heat_of_reaction_kcal_per_mol": -23.2, "delta_g_kcal_per_mol": -23.1}
{"reaction": "CNc1n[nH]c(OC)n1 + ClCl -> COc1nc(NCCl)n[nH]1 + Cl", "heat_of_reaction_kcal_per_mol": -31.9, "delta_g_kcal_per_mol": -31.2}
{"reaction": "CNc1n[nH]c(OC)n1 + ClCl -> CNc1n[nH]c(OCCl)n1 + Cl", "heat_of_reaction_kcal_per_mol": -28.5, "delta_g_kcal_per_mol": -27.8}